A distorted molecule, calculated forces (hartree/bohr, ±0.00018) and positions (bohr). Atoms in the order of the SMILES, hydrogens last

C=CO[C@H](/C=C/B(O)O)c1ccco1

Energy above the relaxed shape: 0.0394 hartree

atom Fx Fy Fz x y z
C1 -0.0652 0.0343 -0.0374 -0.764 -5.105 3.241
C2 -0.0057 0.0049 -0.0040 1.478 -3.982 3.480
O3 0.0011 0.0007 0.0000 2.171 -1.633 2.714
C4 -0.0004 0.0002 0.0001 0.292 -0.150 1.508
C5 0.0001 0.0007 -0.0003 -0.211 -1.061 -1.140
C6 0.0002 0.0007 -0.0005 -2.476 -1.035 -2.258
B7 -0.0006 0.0002 0.0001 -2.909 -1.781 -5.090
O8 0.0002 -0.0001 0.0001 -4.903 -0.880 -6.447
O9 0.0008 -0.0005 0.0002 -1.337 -3.358 -6.374
C10 -0.0001 -0.0001 -0.0002 1.316 2.479 1.476
C11 0.0004 -0.0001 0.0003 3.618 3.474 1.979
C12 -0.0003 0.0005 -0.0003 3.386 6.138 1.541
C13 0.0001 -0.0002 0.0002 0.969 6.531 0.803
O14 0.0000 -0.0003 0.0000 -0.334 4.310 0.752
H15 -0.0050 0.0003 -0.0016 -0.975 -6.981 4.003
H16 0.0751 -0.0409 0.0441 -2.845 -4.000 2.036
H17 -0.0010 -0.0011 0.0001 3.058 -4.907 4.386
H18 0.0004 0.0003 -0.0003 -1.461 -0.189 2.607
H19 0.0001 -0.0001 -0.0001 1.481 -1.640 -2.151
H20 0.0001 0.0000 -0.0002 -4.060 -0.367 -1.126
H21 0.0000 0.0000 0.0001 -5.925 0.279 -5.511
H22 -0.0005 0.0003 -0.0003 -0.043 -4.065 -5.327
H23 0.0001 0.0000 0.0000 5.252 2.440 2.597
H24 0.0001 0.0000 0.0000 4.823 7.558 1.748
H25 0.0000 0.0002 0.0000 -0.085 8.182 0.277